Bond strengths, computed (gas phase, 298.15 K, ±0.02 eV)

COS(=O)(=O)OCCl:

bond: radicals formed; bond dissociation enthalpy (eV)
C-O: [CH3] + [O]S(=O)(=O)OCCl; 3.904
O-S: C[O] + O=[S](=O)OCCl; 3.684
O-S: CO[S](=O)=O + [O]CCl; 3.489
C-O: COS([O])(=O)=O + [CH2]Cl; 3.703
C-Cl: [CH2]OS(=O)(=O)OC + [Cl]; 3.624
C-H: [CH2]OS(=O)(=O)OCCl + [H]; 4.436
C-H: COS(=O)(=O)O[CH]Cl + [H]; 4.305

COS(=O)(=O)OCF:

C-O: [CH3] + [O]S(=O)(=O)OCF; 3.907
O-S: C[O] + O=[S](=O)OCF; 3.699
O-S: CO[S](=O)=O + [O]CF; 3.433
C-O: COS([O])(=O)=O + [CH2]F; 4.062
C-F: [CH2]OS(=O)(=O)OC + [F]; 5.059
C-H: [CH2]OS(=O)(=O)OCF + [H]; 4.438
C-H: COS(=O)(=O)O[CH]F + [H]; 4.455

COS(=O)(=O)OCN:

C-O: [CH3] + NCOS([O])(=O)=O; 3.740
O-S: C[O] + NCO[S](=O)=O; 3.638
O-S: CO[S](=O)=O + NC[O]; 3.655
C-O: COS([O])(=O)=O + [CH2]N; 3.792
C-N: [CH2]OS(=O)(=O)OC + [NH2]; 4.021
C-H: [CH2]OS(=O)(=O)OCN + [H]; 4.399
C-H: COS(=O)(=O)O[CH]N + [H]; 4.239
N-H: COS(=O)(=O)OC[NH] + [H]; 4.496

COS(=O)(=O)OCO:

C-O: [CH3] + [O]S(=O)(=O)OCO; 3.869
O-S: C[O] + O=[S](=O)OCO; 3.692
O-S: CO[S](=O)=O + [O]CO; 3.631
C-O: COS([O])(=O)=O + [CH2]O; 4.028
C-O: [CH2]OS(=O)(=O)OC + [OH]; 4.441
C-H: [CH2]OS(=O)(=O)OCO + [H]; 4.406
C-H: COS(=O)(=O)O[CH]O + [H]; 4.439
O-H: COS(=O)(=O)OC[O] + [H]; 4.625

COS(=O)(=O)OCSC:

C-O: [CH3] + CSCOS([O])(=O)=O; 3.300
O-S: C[O] + CSCO[S](=O)=O; 3.623
O-S: CO[S](=O)=O + CSC[O]; 3.549
C-O: COS([O])(=O)=O + [CH2]SC; 3.507
C-S: [CH2]OS(=O)(=O)OC + C[S]; 3.204
C-S: COS(=O)(=O)OC[S] + [CH3]; 3.261
C-H: [CH2]OS(=O)(=O)OCSC + [H]; 4.403
C-H: COS(=O)(=O)O[CH]SC + [H]; 4.129
C-H: [CH2]SCOS(=O)(=O)OC + [H]; 4.161

C#CCOS(C)(=O)=O:

C-C: [C]#C + [CH2]OS(C)(=O)=O; 5.251
C-O: C#C[CH2] + CS([O])(=O)=O; 3.132
O-S: C#CC[O] + C[S](=O)=O; 3.484
C-S: C#CCO[S](=O)=O + [CH3]; 3.380
C-H: [C]#CCOS(C)(=O)=O + [H]; 5.815
C-H: C#C[CH]OS(C)(=O)=O + [H]; 3.859
C-H: C#CCOS([CH2])(=O)=O + [H]; 4.571

C=C(C)COS(C)(=O)=O:

C-C: C=[C]COS(C)(=O)=O + [CH3]; 4.422
C-C: C=[C]C + [CH2]OS(C)(=O)=O; 4.286
C-O: [CH2]C(=C)C + CS([O])(=O)=O; 3.224
O-S: C=C(C)C[O] + C[S](=O)=O; 3.522
C-S: C=C(C)CO[S](=O)=O + [CH3]; 3.367
C-H: [CH]=C(C)COS(C)(=O)=O + [H]; 4.882
C-H: [CH2]C(=C)COS(C)(=O)=O + [H]; 3.887
C-H: C=C(C)[CH]OS(C)(=O)=O + [H]; 3.766
C-H: [CH2]S(=O)(=O)OCC(=C)C + [H]; 4.555

C=CCOS(C)(=O)=O:

C-C: [CH]=C + [CH2]OS(C)(=O)=O; 4.348
C-O: [CH2]C=C + CS([O])(=O)=O; 3.138
O-S: C=CC[O] + C[S](=O)=O; 3.521
C-S: C=CCO[S](=O)=O + [CH3]; 3.363
C-H: [CH]=CCOS(C)(=O)=O + [H]; 4.835
C-H: C=[C]COS(C)(=O)=O + [H]; 4.768
C-H: C=C[CH]OS(C)(=O)=O + [H]; 3.682
C-H: [CH2]S(=O)(=O)OCC=C + [H]; 4.564